Tautomeric equilibria, computed (gas phase, 298.15 K, ±0.4 kcal/mol):

tautomer A     tautomer B     ΔH (A to B) (kcal/mol)  ΔG (A to B) (kcal/mol)  B at equilibrium (%)
CC(=O)OCN=C=O  C=C(O)OCN=C=O  26.5                    26.9                    <1